Conformers (computed, gas phase, atoms numbered as in the SMILES, hydrogens last, from a machine-learned potential, ±0.1 kcal/mol)

O=[N+]([O-])/C=C/C=C/[C@H]1CO1:

conformer: shape | relative energy (kcal/mol)
- 1: O1-N2-C4-C5 180°; C4-C5-C6-C7 180°; C6-C7-C8-C9 150° | 0.00
- 2: O1-N2-C4-C5 0°; C4-C5-C6-C7 180°; C6-C7-C8-C9 -68° | 0.12
- 3: O1-N2-C4-C5 -178°; C4-C5-C6-C7 -32°; C6-C7-C8-C9 150° | 3.11
- 4: O1-N2-C4-C5 179°; C4-C5-C6-C7 31°; C6-C7-C8-C9 -68° | 3.39

O=[N+]([O-])/C=C\C=C/[C@H]1CO1:

- 1: O1-N2-C4-C5 -178°; C4-C5-C6-C7 -176°; C6-C7-C8-C9 151° | 0.00
- 2: O1-N2-C4-C5 179°; C4-C5-C6-C7 180°; C6-C7-C8-C9 -79° | 0.14
- 3: O1-N2-C4-C5 -35°; C4-C5-C6-C7 -45°; C6-C7-C8-C9 132° | 3.14

O=[N+]([O-])/C=C\C=C\[C@H]1CO1:

- 1: O1-N2-C4-C5 -175°; C4-C5-C6-C7 178°; C6-C7-C8-C9 149° | 0.00
- 2: O1-N2-C4-C5 2°; C4-C5-C6-C7 -178°; C6-C7-C8-C9 -66° | 0.95
- 3: O1-N2-C4-C5 -42°; C4-C5-C6-C7 -45°; C6-C7-C8-C9 -70° | 5.80
- 4: O1-N2-C4-C5 -148°; C4-C5-C6-C7 38°; C6-C7-C8-C9 151° | 5.82
- 5: O1-N2-C4-C5 -10°; C4-C5-C6-C7 29°; C6-C7-C8-C9 -70° | 5.97

O=[N+]([O-])/C=C/C=C\CF:

- 1: O1-N2-C4-C5 -179°; C4-C5-C6-C7 178°; C6-C7-C8-F9 132° | 0.00
- 2: O1-N2-C4-C5 1°; C4-C5-C6-C7 37°; C6-C7-C8-F9 -86° | 2.25
- 3: O1-N2-C4-C5 179°; C4-C5-C6-C7 -43°; C6-C7-C8-F9 -8° | 4.86

O=[N+]([O-])/C=C\C=C/Cc1ccccc1:

- 1: O1-N2-C4-C5 4°; C4-C5-C6-C7 -179°; C6-C7-C8-C9 -112°; C7-C8-C9-C10 -124° | 0.00
- 2: O1-N2-C4-C5 176°; C4-C5-C6-C7 -178°; C6-C7-C8-C9 -115°; C7-C8-C9-C10 55° | 0.00
- 3: O1-N2-C4-C5 3°; C4-C5-C6-C7 -178°; C6-C7-C8-C9 -115°; C7-C8-C9-C10 -118° | 0.02
- 4: O1-N2-C4-C5 177°; C4-C5-C6-C7 -178°; C6-C7-C8-C9 -69°; C7-C8-C9-C10 -40° | 1.06

O=[N+]([O-])/C=C\C=C\Cc1ccccc1:

- 1: O1-N2-C4-C5 -179°; C4-C5-C6-C7 179°; C6-C7-C8-C9 119°; C7-C8-C9-C10 -75° | 0.00
- 2: O1-N2-C4-C5 5°; C4-C5-C6-C7 179°; C6-C7-C8-C9 -120°; C7-C8-C9-C10 -104° | 0.01
- 3: O1-N2-C4-C5 -180°; C4-C5-C6-C7 -179°; C6-C7-C8-C9 1°; C7-C8-C9-C10 -90° | 0.09